Calculated positions (Å) and forces (eV/Å, ±0.009), one bond to hydrogen stretched or pressed. Atoms in the order of the SMILES, hydrogens last

molecule                       bond     relaxed length (Å)  length (Å)  force on H, away from its neighbour (eV/Å)  energy above the relaxed shape (eV)
CC(=O)CSCc1ccc(C(F)(F)F)cc1    C15–H26  1.09                1.20        -2.83                                       0.17
CC(C)C(=O)CCC(=O)c1ccc(N)cc1   C1–H18   1.09                1.42        -4.56                                       1.01
C=C(C)CC(=O)/N=C/c1ccc(Cl)cc1  C1–H16   1.09                0.99        3.91                                        0.16
C(=C/Oc1ccccc1)/C=C/Cc1ccccc1  C8–H24   1.08                1.29        -4.19                                       0.55
CN(C)[C@@H](O)CCc1ccccc1       C11–H28  1.08                0.99        3.88                                        0.15

CC(=O)CSCc1ccc(C(F)(F)F)cc1

atom  x (Å)  y (Å)  z (Å)  Fx (eV/Å)  Fy (eV/Å)  Fz (eV/Å)
C1    1.74   3.58   -2.19  0.00       0.01       -0.01
C2    1.29   2.55   -1.18  0.01       0.01       -0.01
O3    1.99   2.22   -0.24  0.01       -0.01      0.01
C4    -0.05  1.91   -1.41  0.00       0.01       -0.04
S5    0.16   0.52   -2.54  0.00       0.01       0.01
C6    1.08   -0.62  -1.46  -0.03      -0.01      -0.01
C7    0.28   -1.07  -0.27  -0.01      -0.01      0.04
C8    -0.79  -1.95  -0.43  -0.01      -0.01      -0.01
C9    -1.54  -2.36  0.66   0.01       0.00       -0.03
C10   -1.22  -1.88  1.93   0.00       0.03       0.12
C11   -2.05  -2.27  3.11   0.01       0.01       0.03
F12   -2.61  -3.48  2.95   0.00       0.00       0.00
F13   -3.05  -1.41  3.32   0.00       -0.01      -0.01
F14   -1.34  -2.31  4.24   -0.03      -0.02      -0.01
C15   -0.16  -1.00  2.10   0.61       0.90       2.39
C16   0.59   -0.59  1.00   0.06       0.07       0.05
H17   1.58   3.21   -3.20  0.00       0.00       0.00
H18   2.78   3.83   -2.04  -0.01      -0.01      0.00
H19   1.13   4.48   -2.06  0.01       -0.01      0.00
H20   -0.75  2.59   -1.90  0.00       0.00       0.00
H21   -0.47  1.56   -0.47  -0.01      -0.01      0.03
H22   2.01   -0.15  -1.15  0.02       0.01       0.01
H23   1.32   -1.46  -2.11  0.00       0.01       0.00
H24   -1.04  -2.31  -1.42  0.00       0.00       0.01
H25   -2.36  -3.05  0.54   0.02       0.01       0.00
H26   0.11   -0.59  3.19   -0.65      -0.96      -2.58
H27   1.41   0.10   1.12   -0.01      -0.02      -0.01

CC(C)C(=O)CCC(=O)c1ccc(N)cc1

atom  x (Å)  y (Å)  z (Å)  Fx (eV/Å)  Fy (eV/Å)  Fz (eV/Å)
C1    -0.09  -0.25  3.86   -2.81      1.69       -1.57
C2    1.22   0.47   3.54   -0.23      0.16       -0.13
C3    2.41   -0.25  4.16   -0.04      -0.08      0.07
C4    1.36   0.57   2.04   -0.01      0.02       -0.08
O5    2.01   -0.23  1.40   -0.01      0.00       0.03
C6    0.66   1.73   1.36   0.01       0.00       0.01
C7    0.42   1.47   -0.11  -0.02      0.02       0.01
C8    -0.61  0.38   -0.32  -0.02      -0.01      0.02
O9    -1.20  -0.10  0.63   0.00       0.01       -0.05
C10   -0.88  -0.09  -1.70  -0.02      -0.03      -0.03
C11   -1.83  -1.10  -1.90  0.02       0.01       -0.01
C12   -2.11  -1.57  -3.17  0.01       0.02       0.01
C13   -1.45  -1.03  -4.29  -0.02      -0.02      -0.01
N14   -1.78  -1.47  -5.57  0.04       0.04       0.02
C15   -0.51  -0.02  -4.09  -0.01      -0.01      -0.03
C16   -0.23  0.44   -2.82  0.01       0.00       0.04
H17   -0.05  -1.27  3.49   -0.23      0.12       -0.16
H18   -1.20  0.38   3.24   3.55       -2.06      1.99
H19   -0.25  -0.27  4.93   -0.22      0.14       -0.09
H20   1.16   1.49   3.93   0.00       0.01       0.01
H21   2.49   -1.26  3.77   0.01       -0.01      0.00
H22   2.29   -0.30  5.25   0.01       0.00       -0.02
H23   3.35   0.27   3.95   -0.04      0.01       -0.01
H24   1.30   2.60   1.50   0.00       0.00       -0.01
H25   -0.28  1.93   1.88   0.02       0.00       -0.01
H26   1.35   1.17   -0.59  0.03       -0.01      -0.01
H27   0.07   2.38   -0.62  0.00       0.00       0.00
H28   -2.33  -1.51  -1.04  0.00       0.00       0.00
H29   -2.85  -2.35  -3.31  -0.01      0.00       0.00
H30   -1.06  -1.32  -6.26  -0.01      0.00       0.00
H31   -2.17  -2.39  -5.62  -0.01      -0.03      0.00
H32   0.00   0.40   -4.95  0.00       0.00       0.00
H33   0.51   1.22   -2.70  0.00       0.00       -0.01

C=C(C)CC(=O)/N=C/c1ccc(Cl)cc1

atom  x (Å)  y (Å)  z (Å)  Fx (eV/Å)  Fy (eV/Å)  Fz (eV/Å)
C1    2.26   -3.96  0.17   -1.63      3.06       1.39
C2    2.54   -2.75  -0.31  -0.06      0.07       0.05
C3    3.52   -2.53  -1.42  0.01       -0.02      0.01
C4    1.89   -1.53  0.26   0.01       0.02       0.00
C5    0.93   -0.83  -0.67  0.01       0.01       0.02
O6    0.74   -1.13  -1.83  0.00       0.00       0.00
N7    0.30   0.29   -0.06  -0.01      0.00       -0.01
C8    -0.94  0.44   -0.35  0.00       -0.02      -0.01
C9    -1.73  1.56   0.16   0.03       0.01       0.01
C10   -3.08  1.65   -0.21  -0.02      0.00       0.00
C11   -3.86  2.71   0.25   -0.01      -0.01      -0.02
C12   -3.28  3.66   1.07   0.00       0.00       0.00
Cl13  -4.24  4.98   1.65   0.00       0.00       0.00
C14   -1.94  3.58   1.45   0.02       -0.02      -0.01
C15   -1.17  2.53   0.99   -0.04      0.02       0.01
H16   2.69   -4.77  -0.20  1.70       -3.20      -1.46
H17   1.55   -4.09  0.97   -0.02      0.06       0.01
H18   3.04   -2.03  -2.26  0.00       0.00       0.00
H19   4.34   -1.88  -1.08  -0.01      -0.01      0.00
H20   3.95   -3.47  -1.76  0.00       0.01       0.00
H21   1.34   -1.76  1.18   0.01       0.00       -0.01
H22   2.64   -0.78  0.55   -0.01      0.00       0.00
H23   -1.45  -0.28  -1.00  0.00       0.00       0.00
H24   -3.51  0.90   -0.85  0.00       0.00       0.00
H25   -4.90  2.79   -0.03  0.01       0.00       0.00
H26   -1.52  4.34   2.09   0.00       0.01       0.00
H27   -0.13  2.44   1.27   0.02       0.00       0.00

C(=C/Oc1ccccc1)/C=C/Cc1ccccc1

atom  x (Å)  y (Å)  z (Å)  Fx (eV/Å)  Fy (eV/Å)  Fz (eV/Å)
C1    -0.88  -1.25  -1.23  0.01       -0.01      0.01
C2    0.04   -2.22  -1.26  0.02       -0.03      0.00
O3    1.37   -1.93  -1.29  0.02       0.01       0.00
C4    2.24   -2.86  -0.77  -0.01      -0.01      0.02
C5    1.88   -3.76  0.22   -0.03      -0.01      0.03
C6    2.83   -4.66  0.69   -0.02      0.04       -0.04
C7    4.13   -4.64  0.20   0.24       -0.06      -0.04
C8    4.48   -3.72  -0.78  3.48       0.10       -1.34
C9    3.54   -2.83  -1.27  0.23       0.06       -0.15
C10   -0.58  0.16   -1.14  -0.03      0.04       0.00
C11   -1.52  1.12   -1.14  0.01       -0.02      0.00
C12   -1.23  2.59   -1.02  0.05       0.01       -0.01
C13   -1.86  3.19   0.21   -0.03      0.02       0.00
C14   -1.44  2.77   1.48   0.02       -0.02      0.01
C15   -2.01  3.31   2.62   0.02       -0.02      -0.01
C16   -3.02  4.27   2.52   -0.02      0.01       0.00
C17   -3.44  4.68   1.27   -0.01      0.02       0.01
C18   -2.86  4.15   0.12   0.02       -0.02      -0.01
H19   -1.92  -1.56  -1.29  -0.01      0.00       0.00
H20   -0.21  -3.27  -1.32  0.00       0.01       -0.01
H21   0.88   -3.76  0.62   0.01       0.00       0.00
H22   2.55   -5.37  1.47   0.02       0.01       -0.01
H23   4.86   -5.34  0.58   -0.01      0.00       0.01
H24   5.69   -3.69  -1.24  -3.91      -0.10      1.49
H25   3.79   -2.10  -2.03  -0.02      -0.02      0.03
H26   0.46   0.44   -1.07  0.00       0.00       0.00
H27   -2.57  0.84   -1.21  0.00       0.00       0.01
H28   -0.15  2.74   -1.00  -0.02      0.00       0.00
H29   -1.61  3.11   -1.90  -0.01      0.00       0.00
H30   -0.67  2.02   1.56   -0.02      0.01       0.00
H31   -1.67  2.98   3.60   0.00       0.00       0.01
H32   -3.46  4.69   3.41   0.00       0.00       -0.01
H33   -4.22  5.43   1.18   0.00       0.00       0.00
H34   -3.19  4.47   -0.86  0.00       0.00       0.01

CN(C)[C@@H](O)CCc1ccccc1

atom  x (Å)  y (Å)  z (Å)  Fx (eV/Å)  Fy (eV/Å)  Fz (eV/Å)
C1    -2.04  -1.91  -0.23  -0.02      -0.03      0.00
N2    -1.28  -1.16  0.74   0.00       -0.01      0.02
C3    -1.64  -1.56  2.10   0.01       0.03       0.02
C4    -1.36  0.26   0.51   0.02       0.01       0.00
O5    -2.66  0.82   0.76   0.00       0.01       0.01
C6    -0.40  1.06   1.36   -0.01      0.02       0.01
C7    1.05   0.58   1.25   -0.01      -0.04      -0.01
C8    1.57   0.66   -0.17  0.00       -0.03      0.00
C9    1.95   1.89   -0.71  0.01       0.04       -0.02
C10   2.39   1.98   -2.02  -0.03      -0.05      0.08
C11   2.46   0.85   -2.82  -1.20      -0.26      3.53
C12   2.09   -0.38  -2.29  -0.03      0.05       0.13
C13   1.64   -0.47  -0.97  0.00       0.00       -0.02
H14   -1.74  -1.61  -1.24  0.00       0.00       0.00
H15   -1.83  -2.98  -0.12  -0.01      0.03       0.00
H16   -3.13  -1.78  -0.13  0.02       0.00       0.00
H17   -0.98  -1.08  2.82   -0.01      -0.01      -0.02
H18   -2.67  -1.30  2.35   0.01       -0.01      -0.01
H19   -1.51  -2.63  2.19   0.00       0.00       -0.01
H20   -1.11  0.41   -0.55  0.00       0.00       0.00
H21   -3.25  0.56   0.05   -0.01      -0.01      0.00
H22   -0.47  2.10   1.04   0.00       -0.01      0.00
H23   -0.73  1.03   2.40   0.00       0.00       0.00
H24   1.12   -0.45  1.60   0.00       0.02       0.00
H25   1.67   1.19   1.90   0.00       0.01       0.01
H26   1.90   2.78   -0.09  0.00       0.00       0.01
H27   2.68   2.94   -2.42  0.00       0.02       -0.01
H28   2.78   0.91   -3.76  1.24       0.25       -3.67
H29   2.14   -1.28  -2.90  0.01       -0.02      -0.03
H30   1.34   -1.43  -0.56  0.00       0.00       0.00